**Conformers, computed (isolated molecules, atoms numbered as in the SMILES, hydrogens last, from a machine-learned potential, ±0.4 kJ/mol)**

C#CC/C=C(\CC)C1CC1:

conformer	shape	energy above the lowest (kJ/mol)
1	C2-C3-C4-C5 121°; C4-C5-C6-C7 -88°; C4-C5-C8-C9 20°	0.0
2	C2-C3-C4-C5 -121°; C4-C5-C6-C7 -93°; C4-C5-C8-C9 -24°	0.2
3	C2-C3-C4-C5 -107°; C4-C5-C6-C7 91°; C4-C5-C8-C9 98°	0.6
4	C2-C3-C4-C5 -115°; C4-C5-C6-C7 -95°; C4-C5-C8-C9 91°	0.7

C#CC/C=C(/Cc1ccccc1)C1CC1:

conformer	shape	energy above the lowest (kJ/mol)
1	C2-C3-C4-C5 -111°; C4-C5-C6-C7 117°; C5-C6-C7-C8 -72°; C4-C5-C13-C14 118°	0.0
2	C2-C3-C4-C5 -133°; C4-C5-C6-C7 -117°; C5-C6-C7-C8 -117°; C4-C5-C13-C14 -50°	1.7
3	C2-C3-C4-C5 -129°; C4-C5-C6-C7 -115°; C5-C6-C7-C8 -113°; C4-C5-C13-C14 -120°	1.7
4	C2-C3-C4-C5 -109°; C4-C5-C6-C7 -107°; C5-C6-C7-C8 51°; C4-C5-C13-C14 118°	2.3

C#CC/C=C(\Cc1ccccc1)C1CC1:

conformer	shape	energy above the lowest (kJ/mol)
1	C2-C3-C4-C5 -116°; C4-C5-C6-C7 104°; C5-C6-C7-C8 -60°; C4-C5-C13-C14 -97°	0.0
2	C2-C3-C4-C5 -106°; C4-C5-C6-C7 110°; C5-C6-C7-C8 -63°; C4-C5-C13-C14 28°	0.4
3	C2-C3-C4-C5 110°; C4-C5-C6-C7 -109°; C5-C6-C7-C8 -119°; C4-C5-C13-C14 -98°	0.4
4	C2-C3-C4-C5 -123°; C4-C5-C6-C7 -110°; C5-C6-C7-C8 58°; C4-C5-C13-C14 -98°	2.2
5	C2-C3-C4-C5 -114°; C4-C5-C6-C7 -108°; C5-C6-C7-C8 -116°; C4-C5-C13-C14 25°	2.9